Deprotonation enthalpies (calculated, isolated molecules, 298.15 K, ±2 kJ/mol):

O=C(O)Cc1nn[nH]n1

ion formed,atom,deprotonation enthalpy (kJ/mol)
O=C(O)Cc1nn[n-]n1,N,1321
O=C([O-])Cc1nn[nH]n1,O,1414
O=C(O)[CH-]c1nn[nH]n1,C,1444

COC(=O)COc1cccc(Cl)c1

ion formed,atom,deprotonation enthalpy (kJ/mol)
COC(=O)[CH-]Oc1cccc(Cl)c1,C,1503

O=[N+]([O-])c1ccc(S)nc1

ion formed,atom,deprotonation enthalpy (kJ/mol)
O=[N+]([O-])c1ccc([S-])nc1,S,1351

COC(=O)CC(=O)OCNC(C)=O

ion formed,atom,deprotonation enthalpy (kJ/mol)
COC(=O)[CH-]C(=O)OCNC(C)=O,C,1428
COC(=O)CC(=O)OC[N-]C(C)=O,N,1472
[CH2-]C(=O)NCOC(=O)CC(=O)OC,C,1543

CC(=O)NN1CC1c1cccs1

ion formed,atom,deprotonation enthalpy (kJ/mol)
CC(=O)[N-]N1CC1c1cccs1,N,1446
[CH2-]C(=O)NN1CC1c1cccs1,C,1537

C=CC(OC#N)C(N)=O

ion formed,atom,deprotonation enthalpy (kJ/mol)
C=C[C-](OC#N)C(N)=O,C,1436
C=CC(OC#N)C([NH-])=O,N,1440

CC(CC(C)(C)C)C(=O)O

ion formed,atom,deprotonation enthalpy (kJ/mol)
CC(CC(C)(C)C)C(=O)[O-],O,1436
C[C-](CC(C)(C)C)C(=O)O,C,1531